Computed conformers (gas phase, atoms numbered as in the SMILES, hydrogens last, machine-learned potential, ±0.4 kJ/mol)

N#C[C@@H]1C[C@@H](F)CCC1=O

{"conformer": "1", "shape": "differs in other angles", "energy_above_the_lowest_kj_per_mol": 0.0}
{"conformer": "2", "shape": "differs in other angles", "energy_above_the_lowest_kj_per_mol": 3.0}
{"conformer": "3", "shape": "differs in other angles", "energy_above_the_lowest_kj_per_mol": 14.2}
{"conformer": "4", "shape": "differs in other angles", "energy_above_the_lowest_kj_per_mol": 16.7}

N#C[C@@H]1C[C@H](F)CCC1=O

{"conformer": "1", "shape": "differs in other angles", "energy_above_the_lowest_kj_per_mol": 0.0}
{"conformer": "2", "shape": "differs in other angles", "energy_above_the_lowest_kj_per_mol": 1.5}
{"conformer": "3", "shape": "differs in other angles", "energy_above_the_lowest_kj_per_mol": 12.3}
{"conformer": "4", "shape": "differs in other angles", "energy_above_the_lowest_kj_per_mol": 14.9}
{"conformer": "5", "shape": "differs in other angles", "energy_above_the_lowest_kj_per_mol": 17.4}

FC(F)[C@H]1CC[C@@H](c2ccncc2)CC1

{"conformer": "1", "shape": "F1-C2-C4-C5 59°; C6-C7-C8-C9 62°; C2 on C4 axial; C8 on C7 equatorial", "energy_above_the_lowest_kj_per_mol": 0.0}
{"conformer": "2", "shape": "F1-C2-C4-C5 175°; C6-C7-C8-C9 53°", "energy_above_the_lowest_kj_per_mol": 18.1}
{"conformer": "3", "shape": "F1-C2-C4-C5 62°; C6-C7-C8-C9 70°", "energy_above_the_lowest_kj_per_mol": 19.2}
{"conformer": "4", "shape": "F1-C2-C4-C5 -62°; C6-C7-C8-C9 64°", "energy_above_the_lowest_kj_per_mol": 20.4}
{"conformer": "5", "shape": "F1-C2-C4-C5 -178°; C6-C7-C8-C9 -103°", "energy_above_the_lowest_kj_per_mol": 20.8}

FC(F)[C@H]1CC[C@H](c2ccncc2)CC1

{"conformer": "1", "shape": "F1-C2-C4-C5 177°; C6-C7-C8-C9 118°; C2 on C4 equatorial; C8 on C7 equatorial", "energy_above_the_lowest_kj_per_mol": 0.0}
{"conformer": "2", "shape": "F1-C2-C4-C5 55°; C6-C7-C8-C9 112°", "energy_above_the_lowest_kj_per_mol": 27.4}
{"conformer": "3", "shape": "F1-C2-C4-C5 -68°; C6-C7-C8-C9 -65°", "energy_above_the_lowest_kj_per_mol": 30.0}

NC[C@@H]1[C@@H](CCO)N1C(=O)[C@@H]1[C@@H](O)CC[C@@H]2[C@@H](C(N)=O)[C@@]21F

{"conformer": "1", "shape": "H23-N1-C2-C3 -64°; N1-C2-C3-C4 152°; C3-C4-C5-C6 173°; C4-C5-C6-O7 -63°; C5-C6-O7-H33 -70°", "energy_above_the_lowest_kj_per_mol": 0.0}
{"conformer": "2", "shape": "H23-N1-C2-C3 170°; N1-C2-C3-C4 160°; C3-C4-C5-C6 -96°; C4-C5-C6-O7 -62°; C5-C6-O7-H33 -62°; hydrogen bond N1-H···O10 2.23 Å; hydrogen bond O13-H···O10 2.00 Å", "energy_above_the_lowest_kj_per_mol": 1.1}
{"conformer": "3", "shape": "H23-N1-C2-C3 -58°; N1-C2-C3-C4 141°; C3-C4-C5-C6 160°; C4-C5-C6-O7 64°; C5-C6-O7-H33 -171°", "energy_above_the_lowest_kj_per_mol": 5.8}
{"conformer": "4", "shape": "H23-N1-C2-C3 62°; N1-C2-C3-C4 151°; C3-C4-C5-C6 -93°; C4-C5-C6-O7 61°; C5-C6-O7-H33 178°", "energy_above_the_lowest_kj_per_mol": 10.7}
{"conformer": "5", "shape": "H23-N1-C2-C3 -57°; N1-C2-C3-C4 153°; C3-C4-C5-C6 146°; C4-C5-C6-O7 175°; C5-C6-O7-H33 69°; hydrogen bond N1-H···O10 2.24 Å", "energy_above_the_lowest_kj_per_mol": 11.6}

NC[C@@H]1[C@@H](CCO)N1C(=O)[C@H]1[C@@H](O)CC[C@@H]2[C@@H](C(N)=O)[C@@]21F

{"conformer": "1", "shape": "H23-N1-C2-C3 162°; N1-C2-C3-C4 136°; C3-C4-C5-C6 -92°; C4-C5-C6-O7 -60°; C5-C6-O7-H33 -68°; hydrogen bond O13-H···O10 1.94 Å", "energy_above_the_lowest_kj_per_mol": 0.0}
{"conformer": "2", "shape": "H23-N1-C2-C3 60°; N1-C2-C3-C4 153°; C3-C4-C5-C6 23°; C4-C5-C6-O7 -73°; C5-C6-O7-H33 -174°; hydrogen bond N1-H···O10 2.26 Å", "energy_above_the_lowest_kj_per_mol": 10.9}
{"conformer": "3", "shape": "H23-N1-C2-C3 165°; N1-C2-C3-C4 154°; C3-C4-C5-C6 -87°; C4-C5-C6-O7 -59°; C5-C6-O7-H33 -64°; hydrogen bond O13-H···N1 1.89 Å", "energy_above_the_lowest_kj_per_mol": 17.4}
{"conformer": "4", "shape": "H23-N1-C2-C3 65°; N1-C2-C3-C4 140°; C3-C4-C5-C6 -92°; C4-C5-C6-O7 62°; C5-C6-O7-H33 69°", "energy_above_the_lowest_kj_per_mol": 19.8}
{"conformer": "5", "shape": "H23-N1-C2-C3 -73°; N1-C2-C3-C4 -88°; C3-C4-C5-C6 146°; C4-C5-C6-O7 55°; C5-C6-O7-H33 174°", "energy_above_the_lowest_kj_per_mol": 21.3}